# Fish of single atoms of Ca, Ca15, computed

Start (Å):
Ca 6.59 0.03 0.02
Ca 4.50 1.12 -0.04
Ca 2.47 1.99 0.08
Ca 0.30 3.19 0.00
Ca -1.42 1.99 -0.03
Ca -3.16 0.41 -0.00
Ca -5.05 -1.12 -0.07
Ca -6.60 -2.34 -0.03
Ca -6.47 0.04 -0.02
Ca -6.59 2.34 -0.03
Ca -5.05 0.97 0.03
Ca -1.48 -1.94 0.05
Ca 0.37 -3.05 -0.05
Ca 2.42 -2.19 0.09
Ca 4.54 -1.06 0.00

Relaxed: Ca15
Energy released: 1429 kcal/mol, ±2%

Relaxed positions (Å):
Ca 5.41 1.11 1.43
Ca 4.97 2.10 -2.01
Ca 1.68 0.04 1.60
Ca 2.66 3.54 0.61
Ca -1.10 2.52 0.81
Ca -2.51 0.00 -1.71
Ca -3.48 -3.56 -0.80
Ca -5.89 -2.18 1.82
Ca -6.28 -1.10 -1.64
Ca -8.55 0.32 0.96
Ca -4.90 1.45 0.94
Ca -2.10 -1.05 1.75
Ca 0.25 -2.49 -0.89
Ca 1.24 1.06 -1.85
Ca 3.98 -1.38 -1.00

Heated to 2200 K, 1.5 ps at each temperature: Ca13 and 2 Ca

---

# Fish of single atoms of Na, Na14

Start (Å):
Na 5.02 1.27 0.12
Na 2.76 2.38 0.03
Na 0.46 3.52 0.05
Na -1.74 2.24 0.10
Na -3.68 0.49 -0.02
Na -5.57 -1.16 -0.03
Na -7.43 -2.56 0.10
Na -7.36 -0.06 -0.03
Na -7.45 2.59 -0.06
Na -5.68 1.13 -0.02
Na -1.67 -2.14 0.01
Na 0.43 -3.50 0.01
Na 2.77 -2.36 -0.00
Na 5.17 -1.16 -0.11

Relaxed: Na14
Energy released: 1184 kJ/mol, ±2%

Heated to 2200 K, 1.5 ps at each temperature: Na10, Na2 and 2 Na

---

# Stick-man of single atoms of Al and O, Al10O8

Start (Å):
O 2.09 -0.07 0.06
O 1.00 1.66 0.09
O -0.99 1.66 0.11
Al -0.99 -1.71 -0.11
O 0.92 -1.67 -0.09
Al 0.09 -3.98 -0.03
Al 0.10 -5.81 -0.02
O 0.03 -7.79 -0.07
O -4.60 -3.64 -0.15
O -2.71 -3.80 -0.01
O 2.79 -2.66 0.11
Al 4.57 -1.91 0.00
Al -3.40 -13.22 0.02
Al -2.27 -11.62 0.00
Al -1.42 -10.12 -0.11
Al 1.40 -10.19 -0.04
Al 2.36 -11.62 0.04
Al 3.29 -13.15 -0.03

Relaxed: Al7O, Al3O3 and 2 O2 (oxygen)
Energy released: 47.8 eV, ±2%

Heated to 2200 K, 1.5 ps at each temperature: Al7O4, Al3O2 and O2 (oxygen)

---

# Stick-man of single atoms of Al and O, Al10O9

Start (Å):
Al 1.01 1.81 -0.15
Al -0.93 1.72 -0.06
Al -2.05 -0.01 0.02
Al -0.86 -1.71 -0.10
Al 0.93 -1.74 0.00
O -0.02 -4.04 0.01
O 0.02 -6.10 0.08
O -0.01 -8.21 0.01
Al -4.78 -1.48 -0.04
Al -3.11 -2.44 0.10
Al -1.39 -3.25 -0.00
Al 3.26 -1.76 0.01
Al 4.78 -0.73 -0.02
O -3.35 -13.59 0.03
O -2.42 -12.12 -0.04
O -1.43 -10.45 0.06
O 1.39 -10.46 0.07
O 2.39 -12.10 -0.02
O 3.38 -13.49 0.07

Relaxed: Al10O and 4 O2 (oxygen)
Energy released: 4633 kJ/mol, ±2%

Heated to 2200 K, 1.5 ps at each temperature: Al9O2, 3 O2 and AlO

---

# Table of single atoms of Mg and O, Mg11O11

Start (Å):
O (-4.36, -2.94, -0.03); Mg (-2.36, -2.97, 0.09); O (-0.33, -2.99, -0.05); Mg (2.00, -2.95, 0.06); O (4.06, -2.98, -0.04); Mg (4.43, -1.30, -0.01); O (4.51, 0.81, -0.04); Mg (4.49, 2.99, 0.09); O (2.34, 3.08, -0.00); Mg (0.25, 3.06, 0.00); O (-1.93, 2.90, 0.05); Mg (-4.06, 2.92, -0.01); O (-4.45, 1.29, -0.02); Mg (-4.50, -0.90, 0.02); O (-4.41, -2.86, -2.15); Mg (-4.50, -3.05, -4.42); O (-4.45, 2.97, -2.19); Mg (-4.48, 2.93, -4.38); O (4.59, -2.94, -2.27); Mg (4.53, -3.00, -4.45); O (4.30, 2.92, -2.19); Mg (4.44, 2.88, -4.45)

Relaxed: Mg11O11
Energy released: 3284 kJ/mol, ±2%

Relaxed positions (Å):
O (-3.10, -2.50, 0.54); Mg (-1.60, -3.15, -0.64); O (0.08, -3.74, -0.40); Mg (1.78, -3.16, -0.32); O (3.18, -2.80, 1.08); Mg (3.75, -1.13, 0.35); O (3.67, 0.64, -0.20); Mg (2.62, 2.21, -0.40); O (1.72, 3.60, 0.41); Mg (0.04, 3.78, -0.17); O (-1.09, 3.07, -1.44); Mg (-2.58, 2.06, -1.99); O (-3.57, 0.56, -1.53); Mg (-3.62, -1.05, -0.59); O (-2.58, -2.06, -1.87); Mg (-2.51, -0.49, -2.89); O (-1.49, 1.09, -3.41); Mg (-1.97, 1.35, -5.28); O (2.85, -1.85, -1.22); Mg (2.73, -0.07, -1.78); O (1.76, 1.51, -2.07); Mg (0.04, 1.94, -2.58)

---

# Wheel of single atoms of S, S27

Start (Å):
S (5.52, 0.02, 0.03); S (5.04, 1.77, -0.12); S (4.15, 3.34, 0.06); S (2.69, 4.71, 0.05); S (0.99, 5.21, -0.00); S (-0.85, 5.34, 0.03); S (-2.81, 4.66, 0.07); S (-4.18, 3.39, -0.09); S (-5.02, 1.79, 0.04); S (-5.43, -0.03, 0.05); S (-4.96, -1.83, -0.03); S (-4.10, -3.44, 0.05); S (-2.89, -4.85, 0.03); S (-0.87, -5.28, 0.02); S (0.92, -5.25, -0.01); S (2.73, -4.71, -0.02); S (4.12, -3.41, 0.20); S (4.95, -1.76, 0.05); S (-3.73, -0.00, -0.13); S (-1.85, 0.04, 0.02); S (0.12, 0.02, 0.04); S (1.90, 0.10, 0.10); S (3.65, -0.03, -0.04); S (0.00, -3.69, -0.02); S (0.02, -1.75, 0.15); S (0.03, 1.78, 0.04); S (0.03, 3.71, 0.03)

Relaxed: S8, S6, S5 and 2 S4
Energy released: 1245 kcal/mol, ±2%

Relaxed positions (Å):
S (2.64, -0.28, -1.23); S (3.70, 3.27, -2.08); S (4.61, 2.83, -0.48); S (4.75, 4.66, 0.60); S (3.88, 5.96, -0.50); S (0.45, 4.54, -0.82); S (-1.14, 3.50, -0.83); S (-5.69, -0.00, 0.12); S (-5.18, 1.01, -1.40); S (-4.35, -1.84, 0.06); S (-3.36, -1.53, -1.58); S (-0.13, -3.31, -2.40); S (-1.40, -4.60, -2.98); S (-2.42, -5.38, -1.17); S (0.06, -5.28, 0.81); S (0.88, -4.23, 2.20); S (3.03, -1.26, 1.67); S (2.19, -1.92, -0.04); S (-1.64, -0.28, -1.00); S (-2.05, 0.31, 0.84); S (-1.06, -1.20, 1.99); S (2.38, 0.79, 1.72); S (1.44, 0.93, -0.09); S (-1.71, -4.21, 0.25); S (-0.70, -0.37, 3.69); S (-0.14, 3.31, 2.08); S (1.14, 4.42, 1.20)

Heated to 2200 K, 1.5 ps at each temperature: 2 S5, S4, 3 S3 and 2 S2